Reaction enthalpies from bond strengths (calculated, gas phase, 298.15 K, bond dissociation enthalpies in kJ/mol, machine-learned potential, ±1.9 kJ/mol)

C#CC(C)CC#N + Br (hydrogen bromide) → CC(Br)CC#N + C#C (acetylene); broken C-C in C#CC(C)CC#N 519, Br-H in Br (hydrogen bromide) 365; formed C-Br in CC(Br)CC#N 295, C-H in C#C (acetylene) 557; ΔH 884 - 852 = 32 kJ/mol